**Bonds broken and formed (calculated, isolated molecules, 298.15 K, bond dissociation enthalpies in kJ/mol, ±3 kJ/mol)**

CC(=O)NC(NC(=O)c1ccccc1)S(C)(=O)=O + ClCl -> Cl + CC(=O)NC(NC(=O)c1cccc(Cl)c1)S(C)(=O)=O; broken H-C in CC(=O)NC(NC(=O)c1ccccc1)S(C)(=O)=O 472.3, Cl-Cl in ClCl 242.0; formed H-Cl in Cl 431.1, C-Cl in CC(=O)NC(NC(=O)c1cccc(Cl)c1)S(C)(=O)=O 403.9; ΔH 714.3 - 835.0 = -120.7 kJ/mol

O=CC(=O)Oc1ccccc1 + F -> O=C(F)C(=O)Oc1ccccc1 + [H][H]; broken C-H in O=CC(=O)Oc1ccccc1 375.6, F-H in F 570.3; formed C-F in O=C(F)C(=O)Oc1ccccc1 487.9, H-H in [H][H] 435.4; ΔH 945.9 - 923.3 = 22.6 kJ/mol

COc1ccc(C(C)CC=O)cc1 + ClCl -> Cl + COc1ccc(C(C)(Cl)CC=O)cc1; broken H-C in COc1ccc(C(C)CC=O)cc1 362.9, Cl-Cl in ClCl 242.0; formed H-Cl in Cl 431.1, C-Cl in COc1ccc(C(C)(Cl)CC=O)cc1 298.3; ΔH 604.9 - 729.4 = -124.5 kJ/mol